# Conformers, calculated (gas phase, atoms numbered as in the SMILES, hydrogens last, machine-learned potential, ±0.004 eV)

## NC[C@H]1C=C[C@H](c2ccc([N+](=O)[O-])cc2)C=C1

conformer: shape | ΔE (eV)
1: H18-N1-C2-C3 59°; N1-C2-C3-C4 -62°; C5-C6-C7-C8 118°; C9-C10-N11-O12 -179° | 0.000
2: H18-N1-C2-C3 -169°; N1-C2-C3-C4 63°; C5-C6-C7-C8 -61°; C9-C10-N11-O12 -1° | 0.046
3: H18-N1-C2-C3 -178°; N1-C2-C3-C4 -60°; C5-C6-C7-C8 128°; C9-C10-N11-O12 -178° | 0.055
4: H18-N1-C2-C3 64°; N1-C2-C3-C4 173°; C5-C6-C7-C8 -61°; C9-C10-N11-O12 180° | 0.057
5: H18-N1-C2-C3 -56°; N1-C2-C3-C4 174°; C5-C6-C7-C8 134°; C9-C10-N11-O12 1° | 0.061

## CCC/C=C/C(=O)CSC

1: C1-C2-C3-C4 177°; C2-C3-C4-C5 119°; C4-C5-C6-O7 5°; C5-C6-C8-S9 -74°; C6-C8-S9-C10 -65° | 0.000
2: C1-C2-C3-C4 -178°; C2-C3-C4-C5 -118°; C4-C5-C6-O7 5°; C5-C6-C8-S9 -74°; C6-C8-S9-C10 -65° | 0.001
3: C1-C2-C3-C4 179°; C2-C3-C4-C5 0°; C4-C5-C6-O7 -4°; C5-C6-C8-S9 73°; C6-C8-S9-C10 65° | 0.003
4: C1-C2-C3-C4 62°; C2-C3-C4-C5 -119°; C4-C5-C6-O7 -178°; C5-C6-C8-S9 -80°; C6-C8-S9-C10 -66° | 0.006
5: C1-C2-C3-C4 177°; C2-C3-C4-C5 116°; C4-C5-C6-O7 177°; C5-C6-C8-S9 81°; C6-C8-S9-C10 64° | 0.015